# Computed heats of reaction (isolated molecules, 298.15 K, from a machine-learned potential, ±3 kJ/mol)

reaction	type	reaction enthalpy (kJ/mol)	ΔG (kJ/mol)
CC(O)(O)c1ccc(C#N)cc1 + ClCl (chlorine) = N#Cc1ccc(C(O)(O)CCl)cc1 + Cl (hydrogen chloride)	chlorination of a saturated carbon	-114.6	-111.5
CC(O)(O)c1ccc(C#N)cc1 + C (methane) = C#N (hydrogen cyanide) + Cc1ccc(C(C)(O)O)cc1	exchange of groups with methane	38.0	33.4
CC(O)(O)c1ccc(C#N)cc1 + ClCl (chlorine) = CC(O)(O)c1ccc(C#N)cc1Cl + Cl (hydrogen chloride)	chlorination of the aromatic ring	-103.7	-100.3
CC(O)(O)c1ccc(C#N)cc1 = C=C(O)c1ccc(C#N)cc1 + O (water)	loss of water	64.3	16.4